Geometry, calculated (gas phase, Å, at the energy minimum):

**O=C(OCCl)[C@H]1CCC[C@H]2C[C@H]3CN[C@H](C(F)(F)F)C[C@H]3[C@@H]21, C15H21ClF3NO2**

Rotational constants (GHz): 0.286, 0.243, 0.149

43
C15H21ClF3NO2
O 1.120 -1.209 -2.009
C 1.867 -0.761 -1.181
O 3.008 -1.401 -0.794
C 3.239 -2.641 -1.411
Cl 2.385 -3.948 -0.559
C 1.703 0.559 -0.480
C 1.982 1.675 -1.505
C 1.745 3.066 -0.922
C 0.333 3.209 -0.356
C 0.088 2.115 0.665
C -1.306 1.993 1.265
C -1.358 0.568 1.856
C -2.667 -0.152 1.534
N -2.626 -0.568 0.135
C -1.691 -1.652 -0.138
C -2.368 -3.010 -0.111
F -2.907 -3.298 1.083
F -1.515 -3.993 -0.411
F -3.370 -3.063 -1.005
C -0.526 -1.621 0.852
C -0.150 -0.189 1.217
C 0.291 0.724 0.069
H 4.300 -2.838 -1.330
H 2.884 -2.641 -2.434
H 2.430 0.615 0.332
H 3.007 1.590 -1.872
H 1.318 1.518 -2.359
H 2.471 3.251 -0.125
H 1.926 3.814 -1.694
H -0.401 3.116 -1.163
H 0.201 4.197 0.089
H 0.815 2.236 1.481
H -1.526 2.759 2.008
H -2.044 2.076 0.462
H -1.238 0.601 2.940
H -3.505 0.534 1.655
H -2.828 -0.987 2.225
H -3.542 -0.772 -0.234
H -1.304 -1.547 -1.155
H 0.315 -2.171 0.433
H -0.811 -2.143 1.768
H 0.668 -0.228 1.942
H -0.412 0.616 -0.763

**O=C(OCCl)[C@H]1CCC[C@H]2C[C@@H]3CN[C@H](C(F)(F)F)C[C@H]3[C@@H]21, C15H21ClF3NO2**

Rotational constants (GHz): 0.292, 0.201, 0.130

43
C15H21ClF3NO2
O -0.243 3.080 0.254
C -1.085 2.227 0.169
O -2.093 2.085 1.078
C -2.110 3.032 2.114
Cl -2.992 4.496 1.623
C -1.163 1.180 -0.906
C -1.251 1.858 -2.283
C -1.245 0.846 -3.428
C -0.051 -0.110 -3.363
C -0.018 -0.761 -1.993
C 1.107 -1.769 -1.673
C 1.522 -1.441 -0.226
C 1.806 -2.576 0.735
N 2.139 -2.084 2.078
C 1.287 -1.036 2.628
C 0.122 -1.682 3.367
F -0.673 -0.746 3.913
F 0.543 -2.462 4.361
F -0.654 -2.435 2.574
C 0.814 0.049 1.637
C 0.384 -0.577 0.323
C 0.078 0.295 -0.885
H -1.105 3.338 2.382
H -2.651 2.586 2.937
H -2.050 0.569 -0.728
H -0.397 2.533 -2.376
H -2.151 2.474 -2.335
H -1.253 1.381 -4.378
H -2.166 0.257 -3.389
H 0.881 0.440 -3.526
H -0.127 -0.859 -4.153
H -0.978 -1.271 -1.848
H 1.948 -1.657 -2.359
H 0.749 -2.796 -1.765
H 2.414 -0.802 -0.256
H 2.642 -3.194 0.406
H 0.932 -3.226 0.804
H 3.097 -1.767 2.094
H 1.852 -0.553 3.426
H 0.023 0.640 2.097
H 1.655 0.721 1.451
H -0.486 -1.221 0.497
H 0.947 0.938 -1.077